## Reaction energies, computed (isolated molecules, 298.15 K, ±0.7 kcal/mol)

reaction	type	reaction enthalpy (kcal/mol)	Gibbs energy of reaction (kcal/mol)	log10 K
NC(=O)CC(O)Cc1ccccc1 → NC(=O)C=CCc1ccccc1 + O	loss of water	12.7	0.2	-0.2
C#Cc1cscc1Cl + [H][H] → C=Cc1cscc1Cl	hydrogenation of the C#C bond to C=C	-41.5	-32.8	24.1
C1=CC(c2cccs2)C=CC1 + O → OC1CCC=CC1c1cccs1	addition of water to the C=C bond	-10.9	0.8	-0.6